Heats of reaction (computed, gas phase, 298.15 K, machine-learned potential, ±3 kJ/mol):

reaction                                                                                              heat of reaction (kJ/mol)  Gibbs energy of reaction (kJ/mol)  log10 K
C1=CCC(c2ncn[nH]2)CC1 -> C=Cc1ncn[nH]1 + 1,3-butadiene (C=CC=C)                                       164                        101                                -17.7
CCc1ncn[nH]1 -> C=Cc1ncn[nH]1 + hydrogen ([H][H])                                                     121                        87                                 -15.2
CC(C)CNS(=O)(=O)CS -> O=S(=O)(CS)NCC1CC1 + hydrogen ([H][H])                                          158                        124                                -21.8
O=S(=O)(CS)NC(Cl)C1CC1 + hydrogen chloride (Cl) -> O=S(=O)(CS)NCC1CC1 + chlorine (ClCl)               136                        132                                -23.1
O=P(O)(O)CC(F)Cl + hydrogen chloride (Cl) -> O=P(O)(O)CCF + chlorine (ClCl)                           125                        126                                -22.0
CCF + methylphosphonic acid (CP(=O)(O)O) -> O=P(O)(O)CCF + methane (C)                                0                          12                                 -2.1
CP(C)COCC(Cl)C(F)F -> CP(C)COC=CC(F)F + hydrogen chloride (Cl)                                        39                         -7                                 1.1
CC=COCP(C)C + FCF -> CP(C)COC=CC(F)F + methane (C)                                                    -36                        -28                                4.8
Cc1cc(C)on1 + toluene (Cc1ccccc1) -> Cc1cc(Cc2ccccc2)no1 + methane (C)                                -10                        3                                  -0.5
Cc1onc(Cc2ccccc2)c1[N+](=O)[O-] + water (O) -> Cc1cc(Cc2ccccc2)no1 + nitric acid (O[N+](=O)[O-])      113                        104                                -18.3
Oc1nsc(Cl)n1 + hydrogen chloride (Cl) -> Oc1ncsn1 + chlorine (ClCl)                                   111                        109                                -19.1
O=[N+]([O-])c1nc(O)ns1 + water (O) -> Oc1ncsn1 + nitric acid (O[N+](=O)[O-])                          85                         81                                 -14.2
C#CCC(CC(=O)O)C1CC1 + water (O) -> C#CCC(CC=O)C1CC1 + hydrogen peroxide (OO)                          368                        362                                -63.4
C#CCC(CC=O)CCC -> C#CCC(CC=O)C1CC1 + hydrogen ([H][H])                                                148                        115                                -20.2
acetaldehyde (CC=O) + CCNC(=O)OCCN -> CC(=O)CNC(=O)OCCN + methane (C)                                 -41                        -34                                6.0
CN=C(C)CNC(=O)OCCN + water (O) -> CC(=O)CNC(=O)OCCN + methylamine (CN)                                4                          -1                                 0.2
O=C(CCc1ccccc1[N+](=O)[O-])CC1CC1 + water (O) -> O=C(CCc1ccccc1)CC1CC1 + nitric acid (O[N+](=O)[O-])  123                        116                                -20.3
OC(CCc1ccccc1)CC1CC1 -> O=C(CCc1ccccc1)CC1CC1 + hydrogen ([H][H])                                     55                         20                                 -3.5
CS(=O)(=O)OC(Cl)c1cccs1 + hydrogen chloride (Cl) -> CS(=O)(=O)OCc1cccs1 + chlorine (ClCl)             118                        112                                -19.6
CS(=O)(=O)OCc1cc(Cl)cs1 + hydrogen chloride (Cl) -> CS(=O)(=O)OCc1cccs1 + chlorine (ClCl)             114                        111                                -19.4
ethane (CC) + C[Si](C)(C)COCOC=O -> CC(=O)OCOC[Si](C)(C)C + methane (C)                               -44                        -42                                7.3
acetic acid (CC(=O)O) + C[Si](C)(C)COCO -> CC(=O)OCOC[Si](C)(C)C + water (O)                          -5                         3                                  -0.5